Proton affinities, calculated (isolated molecules, 298.15 K, ±1.9 kJ/mol):

NS(=O)(=O)c1ccon1:

ion formed: atom; proton affinity (kJ/mol)
- NS(=O)(=O)c1cco[nH+]1: N; 826
- NS(=O)(=[OH+])c1ccon1: O; 776

C#CC1NCCCN1:

- C#CC1NCCC[NH2+]1: N; 947

CCOC1CCCS1:

- CCOC1CCC[SH+]1: S; 858
- CC[OH+]C1CCCS1: O; 838

CS(=O)N1CC1:

- CS(=[OH+])N1CC1: O; 873

O=C(O)C1OC1CO:

- OCC1OC1C(O)=[OH+]: O; 840
- O=C(O)C1[OH+]C1CO: O; 792

Nc1cnccc1C=O:

- Nc1c[nH+]ccc1C=O: N; 929
- [NH3+]c1cnccc1C=O: N; 857
- Nc1cnccc1C=[OH+]: O; 809

C#CC1CCN(CN)C1:

- C#CC1CC[NH+](CN)C1: N; 976
- C#CC1CCN(C[NH3+])C1: N; 945